## Calculated deprotonation enthalpies (gas phase, 298.15 K, ±1.8 kJ/mol)

### CNC(=O)C(N)[SiH3]

ion formed	atom	deprotonation enthalpy (kJ/mol)
C[N-]C(=O)C(N)[SiH3]	N	1480
CNC(=O)[C-](N)[SiH3]	C	1517
CNC(=O)C([NH-])[SiH3]	N	1559

### ON=CC1NCCN1

ion formed	atom	deprotonation enthalpy (kJ/mol)
[O-]N=CC1NCCN1	O	1494

### CN=C([SiH3])CC#N

ion formed	atom	deprotonation enthalpy (kJ/mol)
CN=C([SiH3])[CH-]C#N	C	1429